**Reaction enthalpies from bond strengths (calculated, isolated molecules, 298.15 K, bond dissociation enthalpies in kJ/mol, from a machine-learned potential, ±2 kJ/mol)**

[SiH3]C1C=C1 + S -> [SiH3]C1C=C1S + [H][H]; broken C-H in [SiH3]C1C=C1 455.1, S-H in S 380.5; formed C-S in [SiH3]C1C=C1S 364.8, H-H in [H][H] 435.4; ΔH 835.6 - 800.2 = 35.4 kJ/mol

C#CC1=CC(CC#N)C1 + Br -> N#CCBr + C#CC1=CCC1; broken C-C in C#CC1=CC(CC#N)C1 293.1, Br-H in Br 364.7; formed C-Br in N#CCBr 242.7, C-H in C#CC1=CCC1 362.1; ΔH 657.8 - 604.8 = 53.0 kJ/mol

C#CC1=CC(c2ccc(F)cc2)C1 + F -> C#CC1=CC(F)C1 + Fc1ccccc1; broken C-C in C#CC1=CC(c2ccc(F)cc2)C1 379.8, F-H in F 570.3; formed C-F in C#CC1=CC(F)C1 419.7, C-H in Fc1ccccc1 475.6; ΔH 950.1 - 895.3 = 54.8 kJ/mol